**Computed enthalpies of isomers (gas phase, 298.15 K)**

C9H13FO3S (±0.2 kcal/mol):

isomer: enthalpy above the lowest of these (kcal/mol)
- COC(=O)O[C@H]1C[C@H]2[C@@H](C[C@@H]2S)[C@@H]1F: 0.0
- COC(=O)O[C@H]1C[C@H]2[C@@H](C[C@@H]2S)[C@H]1F: 1.4

C6H5NO3 (±0.2 kcal/mol):

- N#C[C@H](C=O)/C=C/C(=O)O: 0.0
- N#C[C@H](C=O)/C=C\C(=O)O: 0.3

C6H12OS (±0.18 kcal/mol):

- CS[C@H]1O[C@@H]1C(C)C: 0.0
- CS[C@H]1O[C@H]1C(C)C: 0.5

C12H10ClN7O4 (±0.3 kcal/mol):

- CN(/C(=C/Cl)NC(=O)n1nnnc1C(=O)OC=O)c1ccncc1: 0.0
- CN(/C(=C\Cl)NC(=O)n1nnnc1C(=O)OC=O)c1ccncc1: 1.7

C11H16N6O (±0.8 kcal/mol):

- O=C(N[C@H]1NCC[C@@H]2CCN[C@@H]21)c1nccnn1: 0.0
- C[C@H](O/N=C/[C@@H]1CC[C@](N)(C#N)C1)c1nnc[nH]1: 22.4
- C[C@H](CNCc1ccc[nH]1)n1cnnc1/C=N\O: 29.6
- C[C@H](c1nnc(NO)c(C#N)n1)[C@@H]1CCCNC1: 43.1

C8H16SSi (±0.2 kcal/mol):

- C[Si](C)(C)/C=C(\S)C1CC1: 0.0
- C[Si](C)(C)/C=C(/S)C1CC1: 1.7

C11H20N4O2 (±0.3 kcal/mol):

- O=C(N[C@]12CCN[C@H]1CCO2)N1CCCNC1: 0.0
- O=C(N[C@]12CCN[C@@H]1CCO2)N1CCCNC1: 18.9

C8H8O4S (±0.6 kcal/mol):

- COC(=O)c1ccc(CC(=O)O)s1: 0.0
- CC(=O)Oc1ccc(CC(=O)O)s1: 5.7
- COC(=O)c1ccc(OC(C)=O)s1: 11.8
- CC(=O)Oc1ccc(OC(C)=O)s1: 17.9
- COS(=O)(=O)c1cccc(C=O)c1: 29.6
- O=CCOS(=O)(=O)c1ccccc1: 33.8